**Calculated conformers of CC(=O)NCC(=O)/C=C/CC#N (isolated molecules, atoms numbered as in the SMILES, hydrogens last, ±0.004 eV)**

conformer  shape                                                                                       ΔE (eV)
1          C1-C2-N4-C5 180°; C2-N4-C5-C6 -178°; N4-C5-C6-O7 0°; C5-C6-C8-C9 180°; C8-C9-C10-C11 -1°    0.000
2          C1-C2-N4-C5 -179°; C2-N4-C5-C6 -178°; N4-C5-C6-O7 0°; C5-C6-C8-C9 176°; C8-C9-C10-C11 123°  0.061
3          C1-C2-N4-C5 179°; C2-N4-C5-C6 -176°; N4-C5-C6-O7 0°; C5-C6-C8-C9 1°; C8-C9-C10-C11 -122°    0.064
4          C1-C2-N4-C5 -179°; C2-N4-C5-C6 -180°; N4-C5-C6-O7 0°; C5-C6-C8-C9 175°; C8-C9-C10-C11 122°  0.072